Calculated conformers (isolated molecules, atoms numbered as in the SMILES, hydrogens last, ±0.004 eV)

C=C(C)[C@@H](NC)C(=O)O:

conformer: shape | energy above the lowest (eV)
- 1: C1-C2-C4-N5 119°; C2-C4-N5-C6 -156°; C2-C4-C7-O8 79°; C4-C7-O9-H20 -4°; hydrogen bond O9-H···N5 1.92 Å | 0.000
- 2: C1-C2-C4-N5 -105°; C2-C4-N5-C6 -170°; C2-C4-C7-O8 -95°; C4-C7-O9-H20 -177° | 0.006
- 3: C1-C2-C4-N5 118°; C2-C4-N5-C6 -79°; C2-C4-C7-O8 -139°; C4-C7-O9-H20 177° | 0.010
- 4: C1-C2-C4-N5 110°; C2-C4-N5-C6 -73°; C2-C4-C7-O8 33°; C4-C7-O9-H20 4°; hydrogen bond O9-H···N5 1.92 Å | 0.011
- 5: C1-C2-C4-N5 -19°; C2-C4-N5-C6 -75°; C2-C4-C7-O8 32°; C4-C7-O9-H20 4°; hydrogen bond O9-H···N5 1.88 Å | 0.045

C=C(C)[C@@H](NCc1ccccc1)C(=O)O:

- 1: C1-C2-C4-N5 -19°; C2-C4-N5-C6 -159°; C4-N5-C6-C7 -179°; N5-C6-C7-C8 81°; C2-C4-C13-O14 80°; hydrogen bond O15-H···N5 1.93 Å | 0.000
- 2: C1-C2-C4-N5 111°; C2-C4-N5-C6 -71°; C4-N5-C6-C7 -68°; N5-C6-C7-C8 -58°; C2-C4-C13-O14 30°; hydrogen bond O15-H···N5 1.93 Å | 0.012
- 3: C1-C2-C4-N5 120°; C2-C4-N5-C6 -155°; C4-N5-C6-C7 180°; N5-C6-C7-C8 81°; C2-C4-C13-O14 78°; hydrogen bond O15-H···N5 1.91 Å | 0.033
- 4: C1-C2-C4-N5 -23°; C2-C4-N5-C6 -149°; C4-N5-C6-C7 -72°; N5-C6-C7-C8 98°; C2-C4-C13-O14 78°; hydrogen bond O15-H···N5 1.98 Å | 0.038
- 5: C1-C2-C4-N5 109°; C2-C4-N5-C6 -75°; C4-N5-C6-C7 172°; N5-C6-C7-C8 73°; C2-C4-C13-O14 34°; hydrogen bond O15-H···N5 1.91 Å | 0.040

C=C(C)[C@@H](NN(C)C)C(=O)O:

- 1: C1-C2-C4-N5 114°; C2-C4-N5-N6 -171°; C4-N5-N6-C7 80°; C2-C4-C9-O10 25°; C4-C9-O11-H25 2° | 0.000
- 2: C1-C2-C4-N5 -23°; C2-C4-N5-N6 -168°; C4-N5-N6-C7 81°; C2-C4-C9-O10 18°; C4-C9-O11-H25 4° | 0.031
- 3: C1-C2-C4-N5 -102°; C2-C4-N5-N6 -174°; C4-N5-N6-C7 -126°; C2-C4-C9-O10 -89°; C4-C9-O11-H25 -178° | 0.059
- 4: C1-C2-C4-N5 -22°; C2-C4-N5-N6 -175°; C4-N5-N6-C7 88°; C2-C4-C9-O10 87°; C4-C9-O11-H25 177° | 0.102
- 5: C1-C2-C4-N5 132°; C2-C4-N5-N6 -47°; C4-N5-N6-C7 165°; C2-C4-C9-O10 83°; C4-C9-O11-H25 -4° | 0.108

C=C(C)N[C@@H](B(O)O)C(=O)O:

- 1: C1-C2-N4-C5 14°; C2-N4-C5-B6 152°; N4-C5-B6-O7 -16°; C5-B6-O7-H19 -179°; C5-B6-O8-H20 -4°; hydrogen bond N4-H···O7 2.27 Å; hydrogen bond O8-H···O10 2.00 Å | 0.000
- 2: C1-C2-N4-C5 -14°; C2-N4-C5-B6 -180°; N4-C5-B6-O7 76°; C5-B6-O7-H19 8°; C5-B6-O8-H20 177°; hydrogen bond O7-H···O10 2.16 Å | 0.148
- 3: C1-C2-N4-C5 -14°; C2-N4-C5-B6 -179°; N4-C5-B6-O7 -103°; C5-B6-O7-H19 178°; C5-B6-O8-H20 8° | 0.215
- 4: C1-C2-N4-C5 18°; C2-N4-C5-B6 49°; N4-C5-B6-O7 49°; C5-B6-O7-H19 -178°; C5-B6-O8-H20 -177° | 0.281
- 5: C1-C2-N4-C5 -14°; C2-N4-C5-B6 -178°; N4-C5-B6-O7 12°; C5-B6-O7-H19 180°; C5-B6-O8-H20 -177° | 0.307

C=C(C)N[C@@H](C(=O)O)C1CC1:

- 1: C1-C2-N4-C5 19°; C2-N4-C5-C6 142°; N4-C5-C6-O7 5°; C5-C6-O8-H19 -179°; N4-C5-C9-C10 -47°; hydrogen bond N4-H···O7 2.16 Å | 0.000
- 2: C1-C2-N4-C5 -17°; C2-N4-C5-C6 81°; N4-C5-C6-O7 -157°; C5-C6-O8-H19 -8°; N4-C5-C9-C10 155° | 0.046
- 3: C1-C2-N4-C5 16°; C2-N4-C5-C6 62°; N4-C5-C6-O7 38°; C5-C6-O8-H19 -177°; N4-C5-C9-C10 154° | 0.054
- 4: C1-C2-N4-C5 19°; C2-N4-C5-C6 141°; N4-C5-C6-O7 -168°; C5-C6-O8-H19 178°; N4-C5-C9-C10 24° | 0.117
- 5: C1-C2-N4-C5 -16°; C2-N4-C5-C6 170°; N4-C5-C6-O7 38°; C5-C6-O8-H19 -178°; N4-C5-C9-C10 -77° | 0.127

C=C(C)N[C@@H](C(=O)O)S(C)(=O)=O:

- 1: C1-C2-N4-C5 -17°; C2-N4-C5-C6 84°; N4-C5-C6-O7 -163°; C5-C6-O8-H20 -1°; N4-C5-S9-C10 163°; hydrogen bond N4-H···O11 2.27 Å | 0.000
- 2: C1-C2-N4-C5 24°; C2-N4-C5-C6 138°; N4-C5-C6-O7 31°; C5-C6-O8-H20 -176°; N4-C5-S9-C10 -45° | 0.021
- 3: C1-C2-N4-C5 -9°; C2-N4-C5-C6 72°; N4-C5-C6-O7 42°; C5-C6-O8-H20 -177°; N4-C5-S9-C10 -66°; hydrogen bond N4-H···O11 2.29 Å | 0.052
- 4: C1-C2-N4-C5 -21°; C2-N4-C5-C6 91°; N4-C5-C6-O7 -167°; C5-C6-O8-H20 -5°; N4-C5-S9-C10 -107°; hydrogen bond N4-H···O11 2.05 Å | 0.071
- 5: C1-C2-N4-C5 -153°; C2-N4-C5-C6 126°; N4-C5-C6-O7 34°; C5-C6-O8-H20 -176°; N4-C5-S9-C10 -48° | 0.085